# Calculated isomers (isolated molecules, 298.15 K, from a machine-learned potential, ±1.2 kJ/mol)

## C12H22NO2PS2

isomer,ΔH relative to the lowest isomer listed (kJ/mol)
CSC[P@@](C)[C@@]12SCC[C@@H]1CCO[C@@H]2NC(C)=O,0
CSC[P@@](C)[C@@]12SCC[C@@H]1CCO[C@H]2NC(C)=O,7
CSC[P@@](C)[C@@]12SCC[C@H]1CCO[C@H]2NC(C)=O,21
CSC[P@@](C)[C@]12SCC[C@@H]1CCO[C@H]2NC(C)=O,21

## C9H15N5O4S

isomer,ΔH relative to the lowest isomer listed (kJ/mol)
CS(=O)(=O)[C@@H]1COCC[C@]1(N)NC(=O)c1ncn[nH]1,0
CS(=O)(=O)[C@@H]1COCC[C@@]1(N)NC(=O)c1ncn[nH]1,2

## C10H20N2O

isomer,ΔH relative to the lowest isomer listed (kJ/mol)
CN[C@@H]1C[C@@H]2CCN[C@@H]2[C@H]1CCO,0
CN[C@@H]1C[C@@H]2CCN[C@@H]2[C@@H]1CCO,9
CN[C@@H]1C[C@@H]2CCN[C@H]2[C@H]1CCO,51
CN[C@@H]1C[C@@H]2CCN[C@H]2[C@@H]1CCO,54

## C13H18F3NO4S2

isomer,ΔH relative to the lowest isomer listed (kJ/mol)
O=C[C@@H]1CSC[C@@H]2SCC[C@H](CCO)[C@H]2[C@@]1([N+](=O)[O-])C(F)(F)F,0
O=C[C@@H]1CSC[C@@H]2SCC[C@@H](CCO)[C@@H]2[C@]1([N+](=O)[O-])C(F)(F)F,4
O=C[C@@H]1CSC[C@H]2SCC[C@@H](CCO)[C@@H]2[C@@]1([N+](=O)[O-])C(F)(F)F,12
O=C[C@@H]1CSC[C@@H]2SCC[C@H](CCO)[C@@H]2[C@]1([N+](=O)[O-])C(F)(F)F,13

## C17H28F4OS

isomer,ΔH relative to the lowest isomer listed (kJ/mol)
CC(C)[C@@H]1CC[C@@H](CC[C@@H]2CC[C@@H](F)C[C@@H]2OC(F)(F)F)CS1,0
CC(C)[C@@H]1CC[C@@H](CC[C@@H]2CC[C@H](F)C[C@@H]2OC(F)(F)F)CS1,9
CC(C)[C@@H]1CC[C@@H](CC[C@H]2CC[C@H](F)C[C@H]2OC(F)(F)F)CS1,24
CC(C)[C@@H]1CC[C@@H](CC[C@H]2CC[C@@H](F)C[C@@H]2OC(F)(F)F)CS1,28

## C15H22N2S2

isomer,ΔH relative to the lowest isomer listed (kJ/mol)
N[C@@H]1CSC[C@H]2CSCC[C@@]21NCc1ccccc1,0
N[C@@H]1CSC[C@H]2CSCC[C@]21NCc1ccccc1,0
N[C@@H]1CSC[C@@H]2CSCC[C@]21NCc1ccccc1,9
N[C@@H]1CSC[C@@H]2CSCC[C@@]21NCc1ccccc1,16